**Bond strengths, computed (isolated molecules, 298.15 K, ±2 kJ/mol)**

NC(CF)C[N+](=O)[O-]:

bond  radicals formed               bond dissociation enthalpy (kJ/mol)
C-F   [CH2]C(N)C[N+](=O)[O-] + [F]  476.0
N-H   [NH]C(CF)C[N+](=O)[O-] + [H]  428.9
C-H   NC([CH]F)C[N+](=O)[O-] + [H]  420.7
C-H   NC([CH][N+](=O)[O-])CF + [H]  405.6
C-H   N[C](CF)C[N+](=O)[O-] + [H]   373.8
C-N   [NH2] + O=[N+]([O-])C[CH]CF   365.9
C-C   N[CH]CF + [CH2][N+](=O)[O-]   343.3
C-C   N[CH]C[N+](=O)[O-] + [CH2]F   342.9
C-N   [CH2]C(N)CF + O=[N+][O-]      255.9

Oc1ccc(C(F)(F)F)nn1:

bond  radicals formed              bond dissociation enthalpy (kJ/mol)
C-F   Oc1ccc([C](F)F)nn1 + [F]     531.3
C-O   [OH] + FC(F)(F)c1cc[c]nn1    489.9
C-H   Oc1[c]cc(C(F)(F)F)nn1 + [H]  476.6
C-H   Oc1c[c]c(C(F)(F)F)nn1 + [H]  474.7
C-C   Oc1cc[c]nn1 + F[C](F)F       439.7
O-H   [O]c1ccc(C(F)(F)F)nn1 + [H]  427.3

NCCNS(=O)(=O)CF:

bond  radicals formed             bond dissociation enthalpy (kJ/mol)
C-F   [CH2]S(=O)(=O)NCCN + [F]    456.3
N-H   NCC[N]S(=O)(=O)CF + [H]     432.4
C-H   NCCNS(=O)(=O)[CH]F + [H]    420.5
N-H   [NH]CCNS(=O)(=O)CF + [H]    419.1
C-N   [CH2]CN + [NH]S(=O)(=O)CF   396.0
C-H   NC[CH]NS(=O)(=O)CF + [H]    393.4
C-H   N[CH]CNS(=O)(=O)CF + [H]    391.8
C-N   [NH2] + [CH2]CNS(=O)(=O)CF  370.3
C-C   [CH2]N + [CH2]NS(=O)(=O)CF  336.1
N-S   [NH]CCN + O=[S](=O)CF       324.1
C-S   NCCN[S](=O)=O + [CH2]F      292.8